**Computed reaction enthalpies from bond strengths (isolated molecules, 298.15 K, bond dissociation enthalpies in kcal/mol, ±0.5 kcal/mol)**

CCC(C)CCF + hydrogen sulfide (S) -> methanethiol (CS) + CC(C)CCF; broken C-C in CCC(C)CCF 88.4, S-H in hydrogen sulfide (S) 90.9; formed C-S in methanethiol (CS) 74.4, C-H in CC(C)CCF 101.2; ΔH 179.3 - 175.6 = 3.7 kcal/mol